**Effects of one substituent, calculated (gas phase)**

Length of the C-C bond:

{"substituent": "fluoro", "molecule": "N#CCCC(=S)OCF", "length_of_the_c_c_bond_angstrom": 1.500}
{"substituent": "propynyl", "molecule": "CC#CCOC(=S)CCC#N", "length_of_the_c_c_bond_angstrom": 1.503}
{"substituent": "amino", "molecule": "N#CCCC(=S)OCN", "length_of_the_c_c_bond_angstrom": 1.505}
{"substituent": "benzyl", "molecule": "N#CCCC(=S)OCCc1ccccc1", "length_of_the_c_c_bond_angstrom": 1.506}
{"substituent": "dihydroxyboryl", "molecule": "N#CCCC(=S)OCB(O)O", "length_of_the_c_c_bond_angstrom": 1.509}
{"substituent": "H", "molecule": "COC(=S)CCC#N", "length_of_the_c_c_bond_angstrom": 1.509}

Length of the C:N bond:

{"substituent": "acetoxy", "molecule": "CC(=O)Oc1cc(C(F)(F)F)no1", "length_of_the_c_n_bond_angstrom": 1.306}
{"substituent": "cyclopropyl", "molecule": "FC(F)(F)c1cc(C2CC2)on1", "length_of_the_c_n_bond_angstrom": 1.306}
{"substituent": "dimethylamino", "molecule": "CN(C)c1cc(C(F)(F)F)no1", "length_of_the_c_n_bond_angstrom": 1.306}
{"substituent": "mercapto", "molecule": "FC(F)(F)c1cc(S)on1", "length_of_the_c_n_bond_angstrom": 1.306}
{"substituent": "bromo", "molecule": "FC(F)(F)c1cc(Br)on1", "length_of_the_c_n_bond_angstrom": 1.307}
{"substituent": "trifluoromethyl", "molecule": "FC(F)(F)c1cc(C(F)(F)F)on1", "length_of_the_c_n_bond_angstrom": 1.307}
{"substituent": "methylsulfonyl", "molecule": "CS(=O)(=O)c1cc(C(F)(F)F)no1", "length_of_the_c_n_bond_angstrom": 1.307}
{"substituent": "phenyl", "molecule": "FC(F)(F)c1cc(-c2ccccc2)on1", "length_of_the_c_n_bond_angstrom": 1.308}
{"substituent": "ethynyl", "molecule": "C#Cc1cc(C(F)(F)F)no1", "length_of_the_c_n_bond_angstrom": 1.308}
{"substituent": "methoxycarbonyl", "molecule": "COC(=O)c1cc(C(F)(F)F)no1", "length_of_the_c_n_bond_angstrom": 1.310}
{"substituent": "carboxy", "molecule": "O=C(O)c1cc(C(F)(F)F)no1", "length_of_the_c_n_bond_angstrom": 1.310}
{"substituent": "formyl", "molecule": "O=Cc1cc(C(F)(F)F)no1", "length_of_the_c_n_bond_angstrom": 1.311}

Length of the N:O bond:

{"substituent": "carbamoyl", "molecule": "CS(=O)(=O)c1cc(C(N)=O)no1", "length_of_the_n_o_bond_angstrom": 1.381}
{"substituent": "fluoromethyl", "molecule": "CS(=O)(=O)c1cc(CF)no1", "length_of_the_n_o_bond_angstrom": 1.388}
{"substituent": "ethynyl", "molecule": "C#Cc1cc(S(C)(=O)=O)on1", "length_of_the_n_o_bond_angstrom": 1.389}
{"substituent": "phenyl", "molecule": "CS(=O)(=O)c1cc(-c2ccccc2)no1", "length_of_the_n_o_bond_angstrom": 1.390}
{"substituent": "H", "molecule": "CS(=O)(=O)c1ccno1", "length_of_the_n_o_bond_angstrom": 1.391}
{"substituent": "aminomethyl", "molecule": "CS(=O)(=O)c1cc(CN)no1", "length_of_the_n_o_bond_angstrom": 1.394}
{"substituent": "benzyl", "molecule": "CS(=O)(=O)c1cc(Cc2ccccc2)no1", "length_of_the_n_o_bond_angstrom": 1.396}
{"substituent": "ethyl", "molecule": "CCc1cc(S(C)(=O)=O)on1", "length_of_the_n_o_bond_angstrom": 1.396}
{"substituent": "mercapto", "molecule": "CS(=O)(=O)c1cc(S)no1", "length_of_the_n_o_bond_angstrom": 1.397}
{"substituent": "cyclopropyl", "molecule": "CS(=O)(=O)c1cc(C2CC2)no1", "length_of_the_n_o_bond_angstrom": 1.398}
{"substituent": "silyl", "molecule": "CS(=O)(=O)c1cc([SiH3])no1", "length_of_the_n_o_bond_angstrom": 1.399}
{"substituent": "amino", "molecule": "CS(=O)(=O)c1cc(N)no1", "length_of_the_n_o_bond_angstrom": 1.401}